# Calculated conformers (gas phase, atoms numbered as in the SMILES, hydrogens last, ±0.1 kcal/mol)

## O=C(O)/C=C/C=C\C(F)F

conformer,shape,energy above the lowest (kcal/mol)
1,O1-C2-O3-H11 0°; O1-C2-C4-C5 0°; C4-C5-C6-C7 -180°; C6-C7-C8-F9 -122°,0.00
2,O1-C2-O3-H11 0°; O1-C2-C4-C5 -180°; C4-C5-C6-C7 180°; C6-C7-C8-F9 -122°,0.42
3,O1-C2-O3-H11 0°; O1-C2-C4-C5 1°; C4-C5-C6-C7 40°; C6-C7-C8-F9 146°,2.05

## O=C(O)/C=C\C=C/C(F)F

conformer,shape,energy above the lowest (kcal/mol)
1,O1-C2-O3-H11 0°; O1-C2-C4-C5 0°; C4-C5-C6-C7 -180°; C6-C7-C8-F9 123°,0.00
2,O1-C2-O3-H11 0°; O1-C2-C4-C5 180°; C4-C5-C6-C7 -180°; C6-C7-C8-F9 121°,1.54
3,O1-C2-O3-H11 0°; O1-C2-C4-C5 -5°; C4-C5-C6-C7 57°; C6-C7-C8-F9 143°,4.21

## O=C(O)/C=C\C=C\C(F)F

conformer,shape,energy above the lowest (kcal/mol)
1,O1-C2-O3-H11 0°; O1-C2-C4-C5 0°; C4-C5-C6-C7 180°; C6-C7-C8-F9 122°,0.00
2,O1-C2-O3-H11 0°; O1-C2-C4-C5 2°; C4-C5-C6-C7 -179°; C6-C7-C8-F9 128°,1.13
3,O1-C2-O3-H11 0°; O1-C2-C4-C5 -180°; C4-C5-C6-C7 -180°; C6-C7-C8-F9 121°,1.61
4,O1-C2-O3-H11 0°; O1-C2-C4-C5 -177°; C4-C5-C6-C7 -180°; C6-C7-C8-F9 8°,2.29
5,O1-C2-O3-H11 -180°; O1-C2-C4-C5 -1°; C4-C5-C6-C7 -179°; C6-C7-C8-F9 123°,5.51

## O=C(O)/C=C/C=C/CO

conformer,shape,energy above the lowest (kcal/mol)
1,O1-C2-O3-H10 0°; O1-C2-C4-C5 -1°; C4-C5-C6-C7 179°; C6-C7-C8-O9 -6°; C7-C8-O9-H17 -67°,0.00
2,O1-C2-O3-H10 0°; O1-C2-C4-C5 -1°; C4-C5-C6-C7 -180°; C6-C7-C8-O9 121°; C7-C8-O9-H17 -57°,0.02
3,O1-C2-O3-H10 0°; O1-C2-C4-C5 180°; C4-C5-C6-C7 -180°; C6-C7-C8-O9 122°; C7-C8-O9-H17 -58°,0.34
4,O1-C2-O3-H10 0°; O1-C2-C4-C5 -180°; C4-C5-C6-C7 -179°; C6-C7-C8-O9 6°; C7-C8-O9-H17 66°,0.38
5,O1-C2-O3-H10 0°; O1-C2-C4-C5 -1°; C4-C5-C6-C7 180°; C6-C7-C8-O9 127°; C7-C8-O9-H17 170°,1.02